Bond dissociation enthalpies of C[N+]([O-])=CN, calculated (gas phase, 298.15 K, some bonds left out, ±0.4 kcal/mol)

{"bond": "C-N", "radicals_formed": "[CH]=[N+](C)[O-] + amino radical ([NH2])", "bond_dissociation_enthalpy_kcal_per_mol": 112.4}
{"bond": "C-H", "radicals_formed": "[CH2][N+]([O-])=CN + hydrogen atom ([H])", "bond_dissociation_enthalpy_kcal_per_mol": 92.8}
{"bond": "N-H", "radicals_formed": "C[N+]([O-])=C[NH] + hydrogen atom ([H])", "bond_dissociation_enthalpy_kcal_per_mol": 74.4}